Distorted molecules, computed positions (Å) and forces (kcal/mol/Å, ±0.2). Atoms in the order of the SMILES, hydrogens last

# C=C[C@H](CC(C)=O)O/C=C/c1ccco1

Energy above the relaxed shape: 32.4 kcal/mol

atom,x (Å),y (Å),z (Å),Fx (kcal/mol/Å),Fy (kcal/mol/Å),Fz (kcal/mol/Å)
C1,1.018,-2.439,1.174,36.1,-82.3,-28.0
C2,0.436,-1.529,1.907,38.4,33.4,57.4
C3,-0.538,-0.562,1.377,-15.7,40.6,13.3
C4,-1.868,-0.770,2.088,-24.4,-55.0,-21.7
C5,-2.866,0.290,1.683,-18.0,-41.9,-12.7
C6,-4.126,-0.187,0.974,-30.7,19.5,2.5
O7,-2.656,1.421,1.982,3.5,42.4,5.4
O8,-0.836,-0.701,-0.009,-9.6,-6.9,1.4
C9,-0.011,-0.138,-0.916,51.7,24.2,43.8
C10,1.179,0.492,-0.598,-54.6,-24.8,-79.0
C11,1.979,1.032,-1.688,52.7,29.0,79.0
C12,3.192,1.699,-1.524,-25.3,-1.2,-91.9
C13,3.511,2.090,-2.945,78.3,13.1,81.7
C14,2.608,1.595,-3.702,-102.0,-26.8,-58.2
O15,1.617,1.012,-2.937,-26.8,-18.1,-39.1
H16,1.768,-3.206,1.559,-22.2,33.3,-1.9
H17,0.763,-2.720,0.124,-2.4,20.5,21.7
H18,0.841,-1.296,3.003,-26.2,-15.2,-55.2
H19,-0.221,0.514,1.588,-5.2,-28.6,-7.4
H20,-2.257,-1.858,1.778,18.8,52.5,19.8
H21,-1.773,-0.693,3.173,5.1,-5.1,-2.2
H22,-4.797,0.706,0.705,24.0,-30.2,10.8
H23,-3.895,-0.744,0.050,1.0,3.0,11.3
H24,-4.698,-0.868,1.676,15.0,15.4,-18.9
H25,-0.379,-0.215,-1.913,-3.0,-1.8,-10.5
H26,1.583,0.590,0.354,10.1,0.1,33.0
H27,3.829,1.906,-0.724,8.0,1.2,28.8
H28,4.414,2.505,-3.344,5.2,10.1,6.5
H29,2.264,1.664,-4.738,18.2,-0.4,10.3

# C=CO[C@H](N)/C=C/OC(C)=O

Energy above the relaxed shape: 219.5 kcal/mol

atom,x (Å),y (Å),z (Å),Fx (kcal/mol/Å),Fy (kcal/mol/Å),Fz (kcal/mol/Å)
C1,1.695,2.399,3.119,-19.3,20.1,-51.2
C2,1.515,1.083,3.101,10.1,-96.7,93.3
O3,0.958,0.173,2.152,36.1,51.5,67.9
C4,0.637,0.908,1.045,-90.1,-104.3,-106.5
N5,-0.575,1.606,0.942,-29.8,64.1,108.4
C6,0.324,-0.313,-0.097,681.0,109.2,685.7
C7,-0.373,-0.405,-0.878,-622.0,138.1,-440.7
O8,-0.321,-1.168,-1.793,8.8,-212.1,-251.3
C9,-1.315,-1.343,-2.738,-15.6,-76.4,-15.2
C10,-1.074,-2.640,-3.646,-184.1,28.6,83.6
O11,-2.429,-0.895,-2.752,24.4,29.9,18.5
H12,1.442,3.001,2.126,16.5,-18.1,63.6
H13,1.983,2.788,4.108,1.7,6.5,-25.2
H14,1.851,0.434,4.249,-29.4,43.6,-90.7
H15,1.360,1.570,0.763,57.5,25.5,-23.1
H16,-0.559,2.274,1.825,-5.4,-20.8,-54.3
H17,-1.287,0.973,1.292,-8.9,-4.8,-11.6
H18,1.369,-0.893,0.055,-62.7,11.6,-22.1
H19,-1.335,0.260,-1.100,39.1,-8.0,32.8
H20,-1.115,-3.539,-3.016,12.0,9.3,-7.5
H21,-0.452,-2.586,-4.360,129.9,5.4,-102.0
H22,-2.093,-2.650,-4.332,50.2,-2.1,47.4

# FC(F)c1ccc(Cc2ccccc2)o1

Energy above the relaxed shape: 7.5 kcal/mol

atom,x (Å),y (Å),z (Å),Fx (kcal/mol/Å),Fy (kcal/mol/Å),Fz (kcal/mol/Å)
F1,-4.316,1.232,-2.902,-0.1,0.0,0.2
C2,-3.980,1.470,-1.612,-0.5,-0.4,-1.4
F3,-4.003,2.818,-1.429,0.2,0.2,0.2
C4,-2.627,0.924,-1.356,9.2,-4.6,-2.4
C5,-1.676,0.396,-2.159,30.6,-12.2,4.9
C6,-0.509,0.016,-1.318,-154.2,74.5,56.1
C7,-0.964,0.397,-0.040,26.3,-16.4,-32.0
C8,-0.311,0.305,1.296,-1.2,1.2,1.2
C9,1.064,-0.296,1.200,0.2,-0.4,-0.2
C10,1.235,-1.679,1.237,0.2,0.6,0.2
C11,2.501,-2.241,1.116,-0.1,0.2,-0.2
C12,3.613,-1.422,0.954,0.0,0.7,0.0
C13,3.452,-0.041,0.914,-0.2,-0.9,0.0
C14,2.184,0.517,1.035,-0.3,-0.2,-0.1
O15,-2.220,0.930,-0.057,11.9,-5.4,-3.3
H16,-4.747,1.044,-0.966,0.4,0.1,0.0
H17,-1.746,0.269,-3.224,-2.5,0.9,-1.3
H18,0.356,-0.391,-1.568,80.2,-37.8,-23.4
H19,-0.940,-0.294,1.958,-0.1,-0.1,0.6
H20,-0.256,1.305,1.733,0.0,0.0,0.5
H21,0.370,-2.317,1.362,-0.2,-0.3,0.0
H22,2.619,-3.314,1.150,0.0,-0.2,0.1
H23,4.599,-1.856,0.862,-0.1,0.0,0.0
H24,4.312,0.601,0.791,0.4,0.3,-0.1
H25,2.061,1.592,1.002,0.0,0.1,0.1

# C[C@H]1CC[C@H]1C(C)(C)C

Energy above the relaxed shape: 3.5 kcal/mol

atom,x (Å),y (Å),z (Å),Fx (kcal/mol/Å),Fy (kcal/mol/Å),Fz (kcal/mol/Å)
C1,1.180,-0.477,-1.945,0.0,0.5,-0.7
C2,0.931,-1.247,-0.660,-0.1,-1.8,1.7
C3,2.177,-1.233,0.262,0.3,-0.4,-0.2
C4,1.538,-0.075,1.059,-1.1,-2.2,1.2
C5,0.172,-0.526,0.496,-16.9,-37.1,30.5
C6,-1.000,0.444,0.330,-0.9,-2.6,2.1
C7,-2.138,-0.280,-0.387,-0.3,0.1,-0.4
C8,-1.462,0.842,1.733,-0.9,0.0,0.1
C9,-0.652,1.723,-0.432,0.4,-0.3,-0.2
H10,1.891,-1.028,-2.565,-0.4,0.1,0.6
H11,0.270,-0.340,-2.528,-0.1,0.0,0.0
H12,1.608,0.506,-1.750,0.1,0.0,-0.1
H13,0.540,-2.235,-0.905,0.1,0.2,0.0
H14,3.136,-1.046,-0.219,-0.1,0.1,0.0
H15,2.249,-2.138,0.864,-0.3,0.3,-0.1
H16,1.842,0.892,0.660,-0.4,0.2,-0.2
H17,1.664,-0.068,2.140,0.2,0.3,-0.2
H18,-0.227,-1.410,1.214,19.3,42.1,-34.2
H19,-2.430,-1.178,0.159,0.1,0.2,0.0
H20,-1.844,-0.578,-1.395,0.0,0.0,0.3
H21,-3.014,0.366,-0.470,0.2,-0.1,-0.1
H22,-0.666,1.355,2.274,0.3,0.2,0.1
H23,-2.321,1.513,1.680,0.3,0.0,-0.1
H24,-1.752,-0.037,2.312,0.0,0.2,-0.3
H25,-0.407,1.529,-1.474,0.0,0.1,-0.1
H26,0.188,2.246,0.027,0.1,0.1,0.0
H27,-1.509,2.398,-0.414,0.1,-0.1,0.1

# CSCc1cccc(C2CC2)c1

Energy above the relaxed shape: 87.4 kcal/mol

atom,x (Å),y (Å),z (Å),Fx (kcal/mol/Å),Fy (kcal/mol/Å),Fz (kcal/mol/Å)
C1,-2.135,0.490,-2.804,1.3,-1.6,1.6
S2,-1.126,1.923,-2.397,-10.6,14.5,-12.9
C3,0.492,1.112,-2.270,-2.5,124.5,-70.0
C4,0.506,0.439,-1.114,31.6,-312.0,-107.5
C5,0.659,-1.301,-1.590,-6.2,45.9,37.8
C6,0.683,-2.291,-0.614,0.6,26.2,-47.5
C7,0.590,-1.950,0.728,-3.9,29.9,34.0
C8,0.471,-0.613,1.117,4.4,-54.0,5.1
C9,0.373,-0.276,2.558,-0.4,2.8,-2.4
C10,-0.516,0.851,3.023,-0.5,0.4,-0.6
C11,0.971,1.000,3.093,0.9,0.9,0.1
C12,0.444,0.367,0.127,-14.3,99.3,136.1
H13,-1.815,0.048,-3.746,0.0,0.1,-0.3
H14,-2.088,-0.253,-2.012,-0.1,-1.0,0.3
H15,-3.158,0.844,-2.906,0.3,0.6,0.2
H16,0.764,0.709,-3.246,1.1,-13.6,13.2
H17,1.184,1.920,-2.035,2.2,20.5,-20.7
H18,0.734,-1.566,-2.637,0.0,4.6,-3.0
H19,0.773,-3.330,-0.900,0.2,-0.9,-1.5
H20,0.608,-2.722,1.486,0.0,1.0,0.3
H21,0.429,-1.132,3.216,0.1,-0.2,-1.3
H22,-1.061,0.711,3.944,0.1,-0.2,0.0
H23,-1.044,1.398,2.256,0.2,0.5,0.2
H24,1.449,1.652,2.377,-0.4,0.2,0.3
H25,1.443,0.964,4.063,-0.1,-0.3,-0.2
H26,0.334,1.411,0.396,-3.8,11.9,38.7

# CC(=O)NCC(=O)OC(=O)CCC#N

Energy above the relaxed shape: 13.7 kcal/mol

atom,x (Å),y (Å),z (Å),Fx (kcal/mol/Å),Fy (kcal/mol/Å),Fz (kcal/mol/Å)
C1,-2.299,1.164,-1.098,-24.9,-9.6,-30.8
C2,-2.080,0.150,-0.039,14.5,-2.2,23.1
O3,-2.662,-0.913,0.041,-4.2,-1.2,-3.9
N4,-1.130,0.465,0.920,-27.8,0.1,-35.7
C5,-0.985,-0.381,2.002,-30.8,-68.1,27.0
C6,-0.407,-1.797,1.689,-7.5,29.1,3.8
O7,-0.608,-2.760,2.344,6.0,-3.0,-8.9
O8,0.381,-1.828,0.509,-21.2,-30.7,8.6
C9,1.318,-0.914,0.380,12.9,13.4,-26.9
O10,1.748,-0.230,1.256,8.4,10.3,22.8
C11,1.792,-0.816,-1.049,7.4,11.6,-3.5
C12,2.573,0.491,-1.304,42.1,-30.1,29.9
C13,1.776,1.626,-1.037,-124.8,137.1,23.3
N14,0.972,2.531,-0.846,96.0,-105.4,-20.3
H15,-3.271,1.671,-0.952,11.6,-5.3,2.2
H16,-2.390,0.616,-2.065,2.1,10.1,15.6
H17,-1.513,1.885,-1.172,9.5,10.1,1.2
H18,-0.622,1.306,0.866,12.5,21.1,-2.4
H19,-0.332,0.012,2.724,17.8,16.3,20.7
H20,-1.960,-0.666,2.510,22.3,13.8,-15.0
H21,0.934,-0.883,-1.711,-0.7,-3.5,-2.2
H22,2.474,-1.635,-1.246,-1.6,-7.6,-2.4
H23,3.446,0.548,-0.569,-21.9,-5.0,-25.3
H24,2.948,0.531,-2.322,2.0,-1.3,-0.9

# C[Si](C)(C)[C@H](C=O)/C=C\S

Energy above the relaxed shape: 30.1 kcal/mol

atom,x (Å),y (Å),z (Å),Fx (kcal/mol/Å),Fy (kcal/mol/Å),Fz (kcal/mol/Å)
C1,2.378,-1.153,-0.368,-71.6,-62.3,37.5
Si2,0.868,-0.171,0.300,11.5,-30.6,33.1
C3,1.482,1.523,0.795,-83.7,31.4,-20.6
C4,0.050,-1.120,1.815,56.2,126.1,10.8
C5,-0.449,-0.021,-1.039,-66.4,-19.0,36.3
C6,0.178,0.440,-2.219,41.1,80.9,-82.9
O7,0.308,1.647,-2.617,-12.4,-82.8,34.1
C8,-1.575,0.916,-0.559,22.0,-12.2,-4.4
C9,-2.727,0.515,0.006,5.7,61.6,-8.6
S10,-3.190,-1.070,0.339,57.0,-51.4,10.8
H11,2.061,-2.221,-0.694,9.4,41.7,5.5
H12,2.756,-0.618,-1.156,34.2,23.4,-41.1
H13,3.025,-1.334,0.474,15.1,7.3,1.2
H14,1.717,2.131,-0.107,7.9,-10.4,16.5
H15,2.228,1.424,1.511,38.9,2.2,22.8
H16,0.613,2.119,1.309,32.9,-25.7,-19.1
H17,0.795,-1.201,2.628,-4.7,4.9,-7.2
H18,-0.765,-0.480,2.177,0.7,-9.6,-0.9
H19,-0.229,-2.036,1.601,-39.3,-101.2,-28.1
H20,-0.847,-1.077,-1.204,11.5,27.1,4.9
H21,0.648,-0.365,-2.829,-1.6,8.8,2.0
H22,-1.346,1.977,-0.717,-8.0,-10.5,4.5
H23,-3.420,1.311,0.313,5.7,-10.5,-3.9
H24,-4.433,-0.918,0.286,-62.2,10.8,-3.0